**Calculated bond strengths of O=CN(C(=O)O)C1CC1 (gas phase, 298.15 K, ±2 kJ/mol)**

| bond | radicals formed | bond dissociation enthalpy (kJ/mol) |
| --- | --- | --- |
| C-N | O=C[N]C(=O)O + [CH]1CC1 | 466.8 |
| O-H | [O]C(=O)N(C=O)C1CC1 + hydrogen atom ([H]) | 465.0 |
| C-O | O=[C]N(C=O)C1CC1 + hydroxyl radical ([OH]) | 457.3 |
| C-H | O=CN(C(=O)O)C1[CH]C1 + hydrogen atom ([H]) | 454.7 |
| C-H | O=CN([C]1CC1)C(=O)O + hydrogen atom ([H]) | 438.3 |
| C-H | O=[C]N(C(=O)O)C1CC1 + hydrogen atom ([H]) | 406.9 |
| C-N | O=C[N]C1CC1 + O=[C]O | 400.7 |
| C-N | formyl radical ([CH]=O) + O=C(O)[N]C1CC1 | 383.9 |